**Electron affinities of radicals (computed, gas phase, 298.15 K, from a machine-learned potential, ±2 kJ/mol)**

radical: anion; electron affinity (kJ/mol)
[O]CC1COC(CO)C1: [O-]CC1COC(CO)C1; 262.7
[O]CC1CC(CO)CO1: [O-]CC1CC(CO)CO1; 270.6